**Computed conformers (gas phase, atoms numbered as in the SMILES, hydrogens last, ±0.1 kcal/mol)**

**COC(=O)/C=C/c1ccc(Cl)cc1**

conformer  shape                                              relative energy (kcal/mol)
1          C1-O2-C3-O4 0°; O2-C3-C5-C6 -180°; C5-C6-C7-C8 3°  0.00
2          C1-O2-C3-O4 0°; O2-C3-C5-C6 0°; C5-C6-C7-C8 1°     0.70

**CO/C=C\Br**

conformer  shape              relative energy (kcal/mol)
1          C1-O2-C3-C4 -180°  0.00
2          C1-O2-C3-C4 0°     2.17